Conformers (calculated, isolated molecules, atoms numbered as in the SMILES, hydrogens last, ±0.1 kcal/mol)

C=C[C@H](O/C=C\C#N)OC(F)(F)F

| conformer | shape | ΔE (kcal/mol) |
| --- | --- | --- |
| 1 | C1-C2-C3-O4 131°; C2-C3-O4-C5 -60°; C3-O4-C5-C6 178°; C2-C3-O9-C10 -151°; C3-O9-C10-F11 -180° | 0.00 |
| 2 | C1-C2-C3-O4 -17°; C2-C3-O4-C5 -66°; C3-O4-C5-C6 172°; C2-C3-O9-C10 -152°; C3-O9-C10-F11 -179° | 0.20 |
| 3 | C1-C2-C3-O4 128°; C2-C3-O4-C5 169°; C3-O4-C5-C6 -177°; C2-C3-O9-C10 -112°; C3-O9-C10-F11 178° | 0.98 |
| 4 | C1-C2-C3-O4 -109°; C2-C3-O4-C5 -63°; C3-O4-C5-C6 169°; C2-C3-O9-C10 -152°; C3-O9-C10-F11 -60° | 1.19 |
| 5 | C1-C2-C3-O4 4°; C2-C3-O4-C5 89°; C3-O4-C5-C6 -8°; C2-C3-O9-C10 -150°; C3-O9-C10-F11 -178° | 2.08 |

C=C[C@H](O/C=C/C#N)[N+](=O)[O-]

| conformer | shape | ΔE (kcal/mol) |
| --- | --- | --- |
| 1 | C1-C2-C3-O4 -133°; C2-C3-O4-C5 172°; C3-O4-C5-C6 3°; C2-C3-N9-O10 82° | 0.00 |
| 2 | C1-C2-C3-O4 1°; C2-C3-O4-C5 171°; C3-O4-C5-C6 4°; C2-C3-N9-O10 97° | 0.16 |
| 3 | C1-C2-C3-O4 -6°; C2-C3-O4-C5 166°; C3-O4-C5-C6 173°; C2-C3-N9-O10 -63° | 0.67 |
| 4 | C1-C2-C3-O4 -137°; C2-C3-O4-C5 172°; C3-O4-C5-C6 178°; C2-C3-N9-O10 101° | 1.11 |
| 5 | C1-C2-C3-O4 125°; C2-C3-O4-C5 -46°; C3-O4-C5-C6 -179°; C2-C3-N9-O10 -85° | 1.27 |

C=C[C@H](O/C=C/C#N)c1ccc(C#N)cc1

| conformer | shape | ΔE (kcal/mol) |
| --- | --- | --- |
| 1 | C1-C2-C3-O4 129°; C2-C3-O4-C5 162°; C3-O4-C5-C6 4°; C2-C3-C9-C10 -94° | 0.00 |
| 2 | C1-C2-C3-O4 -131°; C2-C3-O4-C5 77°; C3-O4-C5-C6 -2°; C2-C3-C9-C10 -92° | 0.68 |
| 3 | C1-C2-C3-O4 -120°; C2-C3-O4-C5 68°; C3-O4-C5-C6 180°; C2-C3-C9-C10 -93° | 0.93 |
| 4 | C1-C2-C3-O4 -123°; C2-C3-O4-C5 171°; C3-O4-C5-C6 175°; C2-C3-C9-C10 85° | 1.18 |
| 5 | C1-C2-C3-O4 0°; C2-C3-O4-C5 171°; C3-O4-C5-C6 173°; C2-C3-C9-C10 71° | 1.20 |

C=C[C@H](O/C=C\C#N)c1ccc(C#N)cc1

| conformer | shape | ΔE (kcal/mol) |
| --- | --- | --- |
| 1 | C1-C2-C3-O4 -122°; C2-C3-O4-C5 67°; C3-O4-C5-C6 179°; C2-C3-C9-C10 -68° | 0.00 |
| 2 | C1-C2-C3-O4 -122°; C2-C3-O4-C5 68°; C3-O4-C5-C6 178°; C2-C3-C9-C10 -57° | 0.01 |
| 3 | C1-C2-C3-O4 -124°; C2-C3-O4-C5 166°; C3-O4-C5-C6 -9°; C2-C3-C9-C10 -94° | 0.04 |
| 4 | C1-C2-C3-O4 2°; C2-C3-O4-C5 171°; C3-O4-C5-C6 170°; C2-C3-C9-C10 73° | 0.27 |
| 5 | C1-C2-C3-O4 -125°; C2-C3-O4-C5 166°; C3-O4-C5-C6 161°; C2-C3-C9-C10 -88° | 0.53 |